Conformers of CNc1oncc1Oc1[nH]ccc1S (calculated, gas phase, atoms numbered as in the SMILES, hydrogens last, ±0.004 eV)

conformer: shape | relative energy (eV)
- 1: C1-N2-C3-O4 -17°; C6-C7-O8-C9 148°; C7-O8-C9-N10 138°; C12-C13-S14-H23 110° | 0.000
- 2: C1-N2-C3-O4 157°; C6-C7-O8-C9 105°; C7-O8-C9-N10 -23°; C12-C13-S14-H23 -98° | 0.026
- 3: C1-N2-C3-O4 -162°; C6-C7-O8-C9 54°; C7-O8-C9-N10 -127°; C12-C13-S14-H23 -78° | 0.037
- 4: C1-N2-C3-O4 23°; C6-C7-O8-C9 66°; C7-O8-C9-N10 84°; C12-C13-S14-H23 99° | 0.054
- 5: C1-N2-C3-O4 -29°; C6-C7-O8-C9 -9°; C7-O8-C9-N10 108°; C12-C13-S14-H23 -176° | 0.113